# Conformers (computed, isolated molecules, atoms numbered as in the SMILES, hydrogens last, ±0.4 kJ/mol)

## C[C@@]12CC[C@@H](C(=O)O)[C@@H](S)C[C@@]1(NO)CCO2

conformer	shape	ΔE (kJ/mol)
1	C4-C5-C6-O7 13°; C5-C6-O8-H26 -179°; C5-C9-S10-H28 -53°; C11-C12-N13-O14 70°; C12-N13-O14-H32 -127°	0.00
2	C4-C5-C6-O7 -174°; C5-C6-O8-H26 179°; C5-C9-S10-H28 -161°; C11-C12-N13-O14 70°; C12-N13-O14-H32 -126°	6.66
3	C4-C5-C6-O7 111°; C5-C6-O8-H26 178°; C5-C9-S10-H28 77°; C11-C12-N13-O14 73°; C12-N13-O14-H32 -122°	7.52
4	C4-C5-C6-O7 135°; C5-C6-O8-H26 -178°; C5-C9-S10-H28 70°; C11-C12-N13-O14 157°; C12-N13-O14-H32 76°; hydrogen bond O14-H···O17 2.21 Å	12.25
5	C4-C5-C6-O7 1°; C5-C6-O8-H26 -180°; C5-C9-S10-H28 -165°; C11-C12-N13-O14 159°; C12-N13-O14-H32 80°	13.83

## C[C@@]12CC[C@@H](C(=O)O)[C@H](S)C[C@@]1(NO)CCO2

conformer	shape	ΔE (kJ/mol)
1	C4-C5-C6-O7 104°; C5-C6-O8-H26 177°; C5-C9-S10-H28 58°; C11-C12-N13-O14 70°; C12-N13-O14-H32 -113°	0.00
2	C4-C5-C6-O7 89°; C5-C6-O8-H26 177°; C5-C9-S10-H28 161°; C11-C12-N13-O14 74°; C12-N13-O14-H32 -103°	0.55
3	C4-C5-C6-O7 -127°; C5-C6-O8-H26 179°; C5-C9-S10-H28 33°; C11-C12-N13-O14 71°; C12-N13-O14-H32 -106°	4.81
4	C4-C5-C6-O7 81°; C5-C6-O8-H26 176°; C5-C9-S10-H28 71°; C11-C12-N13-O14 158°; C12-N13-O14-H32 90°	14.29
5	C4-C5-C6-O7 95°; C5-C6-O8-H26 -6°; C5-C9-S10-H28 58°; C11-C12-N13-O14 69°; C12-N13-O14-H32 -111°	17.70

## C[C@@]12CC[C@@H](C(F)(F)F)[C@@H]1CC[C@H]2CBr

conformer	shape	ΔE (kJ/mol)
1	C4-C5-C6-F7 -62°; C12-C13-C14-Br15 -176°	0.00
2	C4-C5-C6-F7 59°; C12-C13-C14-Br15 -67°	1.91
3	C4-C5-C6-F7 -61°; C12-C13-C14-Br15 -66°	3.06
4	C4-C5-C6-F7 180°; C12-C13-C14-Br15 -160°	8.44
5	C4-C5-C6-F7 179°; C12-C13-C14-Br15 57°	9.89

## C[C@@]12CC[C@@H](C(F)(F)F)[C@H]1CC[C@@H]2CBr

conformer	shape	ΔE (kJ/mol)
1	C4-C5-C6-F7 -176°; C12-C13-C14-Br15 168°	0.00
2	C4-C5-C6-F7 64°; C12-C13-C14-Br15 65°	0.81
3	C4-C5-C6-F7 -57°; C12-C13-C14-Br15 -55°	6.06

## C[C@@]12CC[C@H](C(F)(F)F)[C@@H]1CC[C@@H]2CBr

conformer	shape	ΔE (kJ/mol)
1	C4-C5-C6-F7 -47°; C12-C13-C14-Br15 68°	0.00
2	C4-C5-C6-F7 57°; C12-C13-C14-Br15 67°	1.80
3	C4-C5-C6-F7 67°; C12-C13-C14-Br15 67°	2.95
4	C4-C5-C6-F7 -176°; C12-C13-C14-Br15 176°	3.71
5	C4-C5-C6-F7 66°; C12-C13-C14-Br15 -45°	5.92

## C[C@@]12CC[C@H](C=O)[C@@H]1CCO2

conformer	shape	ΔE (kJ/mol)
1	C4-C5-C6-O7 -3°	0.00
2	C4-C5-C6-O7 165°	7.38
3	C4-C5-C6-O7 147°	17.36